# Conformers of CC(=O)NCC(=O)OCBr, computed (gas phase, atoms numbered as in the SMILES, hydrogens last, machine-learned potential, ±0.4 kJ/mol)

conformer: shape | relative energy (kJ/mol)
1: C1-C2-N4-C5 178°; C2-N4-C5-C6 178°; N4-C5-C6-O7 3°; C5-C6-O8-C9 -177°; C6-O8-C9-Br10 83° | 0.0
2: C1-C2-N4-C5 -172°; C2-N4-C5-C6 76°; N4-C5-C6-O7 13°; C5-C6-O8-C9 -176°; C6-O8-C9-Br10 85° | 1.6
3: C1-C2-N4-C5 -165°; C2-N4-C5-C6 88°; N4-C5-C6-O7 4°; C5-C6-O8-C9 178°; C6-O8-C9-Br10 -84° | 4.4
4: C1-C2-N4-C5 -172°; C2-N4-C5-C6 65°; N4-C5-C6-O7 -163°; C5-C6-O8-C9 178°; C6-O8-C9-Br10 -87° | 6.3
5: C1-C2-N4-C5 180°; C2-N4-C5-C6 -180°; N4-C5-C6-O7 1°; C5-C6-O8-C9 -180°; C6-O8-C9-Br10 179° | 9.0